**Geometry and vibrations (computed, gas phase, Å, at the energy minimum)**

**N[C@H]1N[C@H]1CC(=O)O, C4H8N2O2**

Frequencies (harmonic, cm-1): 39, 95, 160, 250, 308, 342, 409, 475, 521, 581, 647, 699, 802, 824, 880, 904, 949, 985, 1057, 1071, 1170, 1177, 1183, 1223, 1262, 1297, 1305, 1318, 1404, 1428, 1461, 1482, 1650, 1810, 3067, 3119, 3129, 3162, 3491, 3502, 3591, 3768
Zero-point energy: 82.9 kcal/mol
Entropy at 298.15 K (vibrations below 60 cm^-1 counted as 60): 368.9 J/(mol K)
Rotational constants (GHz): 4.184, 1.360, 1.164

16
N[C@H]1N[C@H]1CC(=O)O C4H8N2O2
N -1.638 -0.919 -0.112
C -0.422 -1.500 0.374
N 0.548 -1.983 -0.618
C 0.822 -0.747 0.139
C 0.784 0.585 -0.556
C 0.313 1.689 0.353
O -0.413 1.554 1.305
O 0.770 2.893 -0.041
H -1.941 -0.194 0.527
H -2.368 -1.614 -0.170
H -0.471 -2.130 1.255
H 0.191 -1.720 -1.532
H 1.617 -0.860 0.865
H 1.756 0.850 -0.968
H 0.072 0.555 -1.382
H 0.382 3.541 0.561

**N[C@H]1N[C@@H]1CC(=O)O, C4H8N2O2**

Frequencies (harmonic, cm-1): 39, 66, 124, 249, 285, 313, 377, 493, 508, 537, 640, 662, 803, 834, 882, 920, 957, 991, 1019, 1122, 1137, 1164, 1177, 1225, 1252, 1274, 1297, 1320, 1379, 1419, 1466, 1514, 1660, 1814, 3063, 3105, 3116, 3167, 3509, 3514, 3596, 3772
Zero-point energy: 82.6 kcal/mol
Entropy at 298.15 K (vibrations below 60 cm^-1 counted as 60): 377.0 J/(mol K)
Rotational constants (GHz): 4.586, 1.168, 0.983

16
N[C@H]1N[C@@H]1CC(=O)O C4H8N2O2
N -1.167 -1.594 -1.539
C 0.007 -0.914 -1.084
N 0.475 0.227 -1.882
C -0.181 0.454 -0.582
C 0.691 1.014 0.499
C 0.196 0.640 1.868
O -0.725 -0.097 2.108
O 0.924 1.230 2.838
H -1.718 -1.908 -0.751
H -0.925 -2.407 -2.089
H 0.820 -1.503 -0.672
H -0.211 0.376 -2.615
H -1.204 0.808 -0.602
H 1.710 0.642 0.390
H 0.756 2.101 0.439
H 0.550 0.931 3.676

**CP(C)CC(=O)O/N=C/c1ccncc1, C10H13N2O2P**

Frequencies (harmonic, cm-1): 17, 27, 38, 65, 81, 112, 146, 177, 198, 214, 227, 244, 256, 288, 317, 339, 382, 420, 478, 542, 585, 633, 675, 683, 721, 728, 751, 780, 785, 830, 839, 857, 890, 925, 934, 970, 973, 977, 985, 989, 1006, 1009, 1089, 1102, 1105, 1207, 1230, 1244, 1260, 1265, 1324, 1338, 1359, 1374, 1442, 1454, 1463, 1468, 1480, 1482, 1531, 1599, 1646, 1672, 1828, 3029, 3034, 3080, 3116, 3124, 3126, 3130, 3131, 3144, 3175, 3182, 3194, 3217
Zero-point energy: 136.9 kcal/mol
Entropy at 298.15 K (vibrations below 60 cm^-1 counted as 60): 530.5 J/(mol K)
Rotational constants (GHz): 1.556, 0.189, 0.185

28
CP(C)CC(=O)O/N=C/c1ccncc1 C10H13N2O2P
C -0.217 -2.276 2.180
P -0.787 -1.407 3.695
C -2.591 -1.399 3.377
C -0.354 0.357 3.267
C -0.711 0.726 1.866
O -1.793 1.026 1.458
O 0.414 0.613 1.074
N 0.127 0.804 -0.288
C 1.213 0.731 -0.955
C 1.182 0.891 -2.410
C 2.366 0.802 -3.135
C 2.322 0.957 -4.516
N 1.200 1.190 -5.198
C 0.068 1.277 -4.488
C 0.001 1.137 -3.111
H -0.692 -1.905 1.271
H 0.863 -2.181 2.084
H -0.455 -3.334 2.290
H -3.095 -0.818 4.148
H -2.845 -0.989 2.401
H -2.947 -2.427 3.445
H -0.913 0.993 3.951
H 0.711 0.487 3.443
H 2.167 0.551 -0.465
H 3.308 0.615 -2.638
H 3.230 0.891 -5.101
H -0.832 1.469 -5.058
H -0.940 1.218 -2.588

**CP(C)CC(=O)O/N=C\c1ccncc1, C10H13N2O2P**

Frequencies (harmonic, cm-1): 16, 26, 38, 66, 98, 138, 160, 173, 189, 218, 232, 254, 259, 302, 326, 383, 424, 470, 523, 545, 597, 612, 675, 687, 724, 728, 752, 778, 795, 821, 829, 848, 890, 911, 934, 936, 943, 976, 988, 992, 1008, 1011, 1098, 1116, 1132, 1211, 1214, 1248, 1261, 1274, 1323, 1337, 1355, 1386, 1443, 1451, 1464, 1469, 1480, 1481, 1528, 1597, 1640, 1675, 1813, 3029, 3034, 3092, 3114, 3125, 3130, 3137, 3162, 3175, 3177, 3181, 3195, 3263
Zero-point energy: 137.4 kcal/mol
Entropy at 298.15 K (vibrations below 60 cm^-1 counted as 60): 522.1 J/(mol K)
Rotational constants (GHz): 1.344, 0.236, 0.224

28
CP(C)CC(=O)O/N=C\c1ccncc1 C10H13N2O2P
C 3.030 -0.246 3.056
P 2.051 -1.628 2.356
C 2.278 -1.268 0.570
C 0.321 -0.990 2.663
C 0.053 0.310 1.989
O 0.364 1.388 2.410
O -0.544 0.308 0.740
N -0.941 -0.951 0.278
C -1.465 -0.891 -0.890
C -1.711 0.216 -1.823
C -2.250 -0.139 -3.063
C -2.511 0.846 -4.004
N -2.279 2.144 -3.795
C -1.768 2.478 -2.607
C -1.465 1.573 -1.596
H 2.728 0.725 2.663
H 2.926 -0.236 4.140
H 4.079 -0.423 2.821
H 3.311 -1.506 0.316
H 2.091 -0.223 0.318
H 1.627 -1.904 -0.026
H -0.380 -1.762 2.366
H 0.255 -0.818 3.736
H -1.771 -1.872 -1.237
H -2.463 -1.174 -3.293
H -2.925 0.583 -4.969
H -1.588 3.533 -2.451
H -1.054 1.924 -0.667

**C=CC(=O)/C=C/[C@H](O)C(=C)C, C9H12O2**

Frequencies (harmonic, cm-1): 16, 49, 67, 91, 120, 133, 167, 224, 271, 281, 293, 324, 382, 464, 499, 540, 552, 579, 672, 739, 771, 834, 888, 902, 930, 948, 969, 996, 1008, 1026, 1030, 1041, 1074, 1135, 1200, 1238, 1295, 1306, 1319, 1326, 1368, 1411, 1416, 1455, 1457, 1484, 1503, 1663, 1683, 1703, 1727, 2999, 3040, 3106, 3135, 3142, 3160, 3170, 3184, 3224, 3231, 3252, 3841
Zero-point energy: 118.7 kcal/mol
Entropy at 298.15 K (vibrations below 60 cm^-1 counted as 60): 465.9 J/(mol K)
Rotational constants (GHz): 2.167, 0.515, 0.475

23
C=CC(=O)/C=C/[C@H](O)C(=C)C C9H12O2
C 1.057 -3.347 2.037
C 1.936 -2.938 1.119
C 1.892 -1.646 0.394
O 2.763 -1.399 -0.425
C 0.795 -0.687 0.678
C 0.744 0.478 0.030
C -0.312 1.516 0.224
O -1.210 1.069 1.232
C -1.041 1.800 -1.072
C -1.035 3.032 -1.584
C -1.752 0.646 -1.711
H 1.168 -4.310 2.513
H 0.211 -2.748 2.338
H 2.774 -3.563 0.838
H 0.039 -0.927 1.409
H 1.512 0.706 -0.702
H 0.182 2.440 0.545
H -1.874 1.752 1.345
H -1.548 3.259 -2.509
H -0.507 3.840 -1.095
H -1.042 -0.130 -1.999
H -2.297 0.967 -2.596
H -2.452 0.191 -1.010